**Computed electron affinities of radicals (isolated molecules, 298.15 K, machine-learned potential, ±0.5 kcal/mol)**

{"radical": "N[CH]C(=O)NC[N+](=O)[O-]", "anion": "N[CH-]C(=O)NC[N+](=O)[O-]", "electron_affinity_kcal_per_mol": 32.3}
{"radical": "NCC(=O)[N]C[N+](=O)[O-]", "anion": "NCC(=O)[N-]C[N+](=O)[O-]", "electron_affinity_kcal_per_mol": 83.3}